**Vibrations (calculated, isolated molecules, harmonic)**

NC(=O)c1ccc2ccc([N+](=O)[O-])cc2n1, C10H7N3O3

Frequencies (harmonic, cm-1): 42, 52, 90, 104, 126, 223, 245, 256, 299, 306, 368, 371, 412, 480, 495, 523, 546, 588, 612, 627, 638, 656, 707, 749, 768, 790, 802, 838, 845, 886, 937, 966, 970, 990, 1013, 1092, 1099, 1137, 1156, 1185, 1216, 1266, 1312, 1363, 1383, 1403, 1422, 1461, 1486, 1544, 1590, 1603, 1626, 1643, 1671, 1767, 3189, 3192, 3229, 3239, 3240, 3600, 3747
Zero-point energy: 432 kJ/mol
Entropy at 298.15 K (vibrations below 60 cm^-1 counted as 60): 469.5 J/(mol K)
Rotational constants (GHz): 1.333, 0.280, 0.232

CN[C@]1(Cl)CNN[C@H]1B(O)O[Si](C)(C)C, C7H19BClN3O2Si

Frequencies (harmonic, cm-1): 16, 36, 64, 74, 87, 114, 121, 142, 153, 160, 169, 175, 193, 201, 205, 218, 244, 257, 284, 316, 345, 346, 358, 425, 481, 499, 536, 596, 624, 644, 679, 700, 702, 730, 740, 775, 776, 808, 828, 862, 871, 873, 882, 925, 945, 1003, 1046, 1060, 1093, 1105, 1110, 1154, 1161, 1211, 1245, 1247, 1287, 1288, 1293, 1297, 1312, 1363, 1390, 1433, 1450, 1455, 1462, 1463, 1466, 1468, 1475, 1484, 1499, 1510, 1515, 1532, 1548, 2993, 3021, 3026, 3030, 3031, 3057, 3100, 3108, 3109, 3113, 3117, 3122, 3127, 3128, 3138, 3484, 3531, 3541, 3850
Zero-point energy: 737 kJ/mol
Entropy at 298.15 K (vibrations below 60 cm^-1 counted as 60): 593.5 J/(mol K)
Rotational constants (GHz): 0.866, 0.289, 0.266

CN[C@]1(Cl)CNN[C@@H]1B(O)O[Si](C)(C)C, C7H19BClN3O2Si

Frequencies (harmonic, cm-1): 21, 26, 40, 76, 86, 124, 125, 142, 161, 164, 166, 174, 198, 200, 217, 223, 257, 272, 290, 322, 338, 340, 400, 471, 481, 554, 623, 625, 677, 696, 701, 707, 749, 766, 775, 778, 812, 831, 845, 863, 873, 874, 884, 903, 944, 964, 1022, 1057, 1087, 1106, 1116, 1126, 1153, 1203, 1227, 1250, 1290, 1292, 1297, 1303, 1316, 1341, 1364, 1430, 1443, 1454, 1460, 1462, 1462, 1468, 1469, 1480, 1491, 1504, 1518, 1530, 1554, 3028, 3029, 3030, 3030, 3073, 3080, 3107, 3109, 3112, 3113, 3118, 3122, 3125, 3137, 3150, 3490, 3518, 3535, 3657
Zero-point energy: 739 kJ/mol
Entropy at 298.15 K (vibrations below 60 cm^-1 counted as 60): 587.6 J/(mol K)
Rotational constants (GHz): 0.727, 0.295, 0.259

CC(C)[C@H](C[C@H]1C[C@H]([N+](=O)[O-])[C@H]1Cl)O[C@@H](N)C(F)(F)F, C11H18ClF3N2O3

Frequencies (harmonic, cm-1): 17, 24, 32, 34, 50, 61, 78, 82, 105, 134, 154, 164, 190, 206, 227, 243, 245, 246, 258, 277, 315, 348, 370, 378, 407, 428, 467, 508, 512, 522, 564, 586, 596, 616, 699, 711, 770, 808, 822, 834, 850, 888, 919, 930, 932, 947, 954, 981, 992, 1021, 1037, 1054, 1068, 1096, 1123, 1143, 1165, 1170, 1183, 1188, 1215, 1223, 1225, 1236, 1250, 1262, 1277, 1279, 1306, 1317, 1319, 1342, 1359, 1368, 1381, 1400, 1405, 1409, 1415, 1421, 1428, 1444, 1478, 1490, 1494, 1505, 1514, 1519, 1611, 1654, 2976, 3033, 3038, 3038, 3042, 3049, 3081, 3099, 3102, 3108, 3112, 3116, 3128, 3138, 3161, 3181, 3507, 3600
Zero-point energy: 794 kJ/mol
Entropy at 298.15 K (vibrations below 60 cm^-1 counted as 60): 641.3 J/(mol K)
Rotational constants (GHz): 0.370, 0.192, 0.143